# Heats of reaction, computed (gas phase, 298.15 K, ±3 kJ/mol)

reaction	type	reaction enthalpy (kJ/mol)	Gibbs energy of reaction (kJ/mol)
C=C(C)CCCCC + BrBr → CCCCCC(C)(Br)CBr	addition of bromine to the C=C bond	-122	-71
C=C(C)CCCCC + O → CCCCCC(C)CO	addition of water to the C=C bond	-22	24
C=C(C)CCCCC + O → CCCCCC(C)(C)O	addition of water to the C=C bond	-52	-4
C=C(C)CCCCC + ClCl → C=C(C)C(Cl)CCCC + Cl	chlorination of a saturated carbon	-131	-128
C=C(C)CCCCC + Br → CCCCCC(C)CBr	addition of hydrogen bromide to the C=C bond	-62	-17
C=C(C)CCCCC + Br → CCCCCC(C)(C)Br	addition of hydrogen bromide to the C=C bond	-81	-34
C=C(C)CCCCC + C → C=C(C)C + CCCCC	exchange of groups with methane	9	4
C=C(C)CCCCC + C=CC=C → CCCCCC1(C)CC=CCC1	Diels-Alder reaction with 1,3-butadiene	-158	-93
C=C(C)CCCCOC + C=CC=C → COCCCCC1(C)CC=CCC1	Diels-Alder reaction with 1,3-butadiene	-156	-92
C=C(C)CCCCOC + BrBr → COCCCCC(C)(Br)CBr	addition of bromine to the C=C bond	-119	-69
C=C(C)CCCCOC + ClCl → C=C(C)CCC(Cl)COC + Cl	chlorination of a saturated carbon	-133	-130
C=C(C)CCCCOC + Cl → COCCCCC(C)(C)Cl	addition of hydrogen chloride to the C=C bond	-72	-24
C=C(C)CCCCOC + [H][H] → COCCCCC(C)C	hydrogenation of the C=C bond	-116	-81
C=C(C)CCCCOC + Br → COCCCCC(C)CBr	addition of hydrogen bromide to the C=C bond	-64	-18
C=C(C)CCCCOC + Cl → COCCCCC(C)CCl	addition of hydrogen chloride to the C=C bond	-51	-3
C=C(C)CCCCOC + O → COCCCCC(C)CO	addition of water to the C=C bond	-23	26
C=C(C)CCCc1ccc(N)cc1 + O → CC(C)(O)CCCc1ccc(N)cc1	addition of water to the C=C bond	-52	-4
C=C(C)CCCc1ccc(N)cc1 + ClCl → C=C(C)CCCc1ccc(N)cc1Cl + Cl	chlorination of the aromatic ring	-127	-124
C=C(C)CCCc1ccc(N)cc1 + C → C=C(C)C + CCCc1ccc(N)cc1	exchange of groups with methane	12	2
C=C(C)CCCc1ccc(N)cc1 + ClCl → C=C(C)C(Cl)CCc1ccc(N)cc1 + Cl	chlorination of a saturated carbon	-132	-129
C=C(C)CCCc1ccc(N)cc1 + [H][H] → CC(C)CCCc1ccc(N)cc1	hydrogenation of the C=C bond	-114	-78
C=C(C)CCCc1ccc(N)cc1 + ClCl → C=C(C)CCCc1ccc(N)c(Cl)c1 + Cl	chlorination of the aromatic ring	-130	-126
C=C(C)CCCc1ccc(N)cc1 + C=CC=C → CC1(CCCc2ccc(N)cc2)CC=CCC1	Diels-Alder reaction with 1,3-butadiene	-160	-93
C=C(C)CCCc1ccc(N)cc1 + Br → CC(CBr)CCCc1ccc(N)cc1	addition of hydrogen bromide to the C=C bond	-62	-14